## Calculated electron affinities of radicals (isolated molecules, 298.15 K, ±0.02 eV)

radical: anion, electron affinity (eV)
[CH2]C(=O)CN(B(O)O)C(=O)O: [CH2-]C(=O)CN(B(O)O)C(=O)O, 2.372
CC(=O)[CH]N(B(O)O)C(=O)O: CC(=O)[CH-]N(B(O)O)C(=O)O, 2.903
CC(=O)CN(B([O])O)C(=O)O: CC(=O)CN(B([O-])O)C(=O)O, 3.882
CC(=O)CN(B(O)O)C([O])=O: CC(=O)CN(B(O)O)C(=O)[O-], 4.345